Heats of reaction, calculated (gas phase, 298.15 K, ±1 kcal/mol)

reaction: reaction enthalpy (kcal/mol)
FC(F)(F)c1ccc(NC(=S)NC2CC2)cc1 + O[N+](=O)[O-] = O=[N+]([O-])c1cc(NC(=S)NC2CC2)ccc1C(F)(F)F + O: -22.2
FC(F)(F)c1ccc(NC(=S)NC2CC2)cc1 + C = Cc1ccc(NC(=S)NC2CC2)cc1 + FC(F)F: 5.0